Bonds broken and formed, calculated (isolated molecules, 298.15 K, bond dissociation enthalpies in kJ/mol, ±2 kJ/mol)

N#CCC(O)COS(=O)(=O)O + Br (hydrogen bromide) -> O=S(=O)(O)OCC(O)CBr + C#N (hydrogen cyanide)
Broken: C-C in N#CCC(O)COS(=O)(=O)O 506.2, Br-H in Br (hydrogen bromide) 364.7
Formed: C-Br in O=S(=O)(O)OCC(O)CBr 296.9, C-H in C#N (hydrogen cyanide) 528.3
ΔH = 870.9 - 825.2 = 45.7 kJ/mol